Calculated bond dissociation enthalpy by substituent (isolated molecules, 298.15 K, ±1.8 kJ/mol):

substituent: molecule; product; bond dissociation enthalpy (kJ/mol)
- silyl: [SiH3]C1C=COC1; [SiH3]C1[CH]OC=C1 + [H]; 383
- dihydroxyboryl: OB(O)C1C=COC1; OB(O)C1[CH]OC=C1 + [H]; 384
- chloro: ClC1C=COC1; ClC1[CH]OC=C1 + [H]; 385
- mercapto: SC1C=COC1; SC1[CH]OC=C1 + [H]; 388
- methyl: CC1C=COC1; CC1[CH]OC=C1 + [H]; 392
- ethyl: CCC1C=COC1; CCC1[CH]OC=C1 + [H]; 393
- difluoromethyl: FC(F)C1C=COC1; FC(F)C1[CH]OC=C1 + [H]; 394
- phenyl: C1=CC(c2ccccc2)CO1; [CH]1OC=CC1c1ccccc1 + [H]; 394
- 4-chlorophenyl: Clc1ccc(C2C=COC2)cc1; Clc1ccc(C2[CH]OC=C2)cc1 + [H]; 394
- 4-pyridyl: C1=CC(c2ccncc2)CO1; [CH]1OC=CC1c1ccncc1 + [H]; 394
- 4-cyanophenyl: N#Cc1ccc(C2C=COC2)cc1; N#Cc1ccc(C2[CH]OC=C2)cc1 + [H]; 394
- chloromethyl: ClCC1C=COC1; ClCC1[CH]OC=C1 + [H]; 395
- amino: NC1C=COC1; NC1[CH]OC=C1 + [H]; 396
- dimethylamino: CN(C)C1C=COC1; CN(C)C1[CH]OC=C1 + [H]; 396
- nitro: O=[N+]([O-])C1C=COC1; O=[N+]([O-])C1[CH]OC=C1 + [H]; 396
- methoxy: COC1C=COC1; COC1[CH]OC=C1 + [H]; 397
- cyano: N#CC1C=COC1; N#CC1[CH]OC=C1 + [H]; 398
- trifluoromethoxy: FC(F)(F)OC1C=COC1; FC(F)(F)OC1[CH]OC=C1 + [H]; 398
- phenoxy: C1=CC(Oc2ccccc2)CO1; [CH]1OC=CC1Oc1ccccc1 + [H]; 399
- acetamido: CC(=O)NC1C=COC1; CC(=O)NC1[CH]OC=C1 + [H]; 401